**Computed binding of pairs of molecules (isolated molecules, best geometry found, against the relaxed molecules far apart, machine-learned potential, ±0.4 kJ/mol)**

pair: binding energy (kJ/mol)
C=CC[C@@H](C)Br with CF (fluoromethane): 10
CN(C)C (trimethylamine) with S=C=S (carbon disulfide): 12
C=C (ethylene) with c1ccc2ccccc2c1 (naphthalene): 14
O (water) with CP (methylphosphine): 14
CS/C=C/N with Fc1ccccc1 (fluorobenzene): 18
CSSC (dimethyl disulfide) with Cl (hydrogen chloride): 21
N#C[C@@H](Br)CF with Clc1ccccc1 (chlorobenzene): 26
NC(N)=[NH2+] (guanidinium) with O=C=O (carbon dioxide): 31
O[C@@H](F)S with N#Cc1ccccc1 (benzonitrile): 31
CC(N)=O (acetamide) with O=CC=O (glyoxal): 35
O=c1cc[nH]c(=O)[nH]1 (uracil) with NN (hydrazine): 54
O=C(O)NO with CNC (dimethylamine): 65

20
C=CC[C@@H](C)Br and CF, binding energy 10 kJ/mol
C -1.21 -1.57 -0.79
C -1.21 -1.20 0.49
C 0.03 -1.06 1.31
C 0.22 0.32 1.94
C 0.25 1.45 0.94
Br -1.20 0.65 3.26
H -0.29 -1.77 -1.32
H -2.14 -1.69 -1.34
H -2.15 -1.01 0.99
H 0.91 -1.24 0.68
H 0.04 -1.80 2.11
H 1.12 0.31 2.55
H 1.08 1.28 0.25
H 0.39 2.41 1.44
H -0.67 1.49 0.37
C 0.92 0.73 -2.62
F 1.74 -0.07 -1.82
H 1.30 1.74 -2.59
H 0.95 0.34 -3.63
H -0.09 0.69 -2.22

16
CN(C)C and S=C=S, binding energy 12 kJ/mol
C 1.42 0.09 -0.34
N 0.16 -0.47 0.09
C 0.11 -0.55 1.54
C -0.05 -1.78 -0.50
H 2.28 -0.53 -0.03
H 1.55 1.09 0.08
H 1.44 0.17 -1.43
H 0.24 0.44 1.97
H -0.85 -0.94 1.86
H 0.90 -1.21 1.94
H 0.72 -2.50 -0.19
H -1.02 -2.17 -0.20
H -0.03 -1.69 -1.58
S -3.00 4.68 -1.46
C -2.29 3.35 -1.07
S -1.58 2.02 -0.68

24
C=C and c1ccc2ccccc2c1, binding energy 14 kJ/mol
C 2.57 0.01 -0.97
C 1.98 1.03 -1.58
H 3.64 -0.15 -1.06
H 2.02 -0.69 -0.36
H 0.91 1.19 -1.49
H 2.54 1.73 -2.18
C -2.02 1.27 -1.22
C -1.59 2.13 -0.18
C -0.87 1.64 0.88
C -0.55 0.26 0.95
C 0.19 -0.28 2.03
C 0.50 -1.62 2.07
C 0.07 -2.48 1.03
C -0.65 -1.98 -0.03
C -0.98 -0.61 -0.09
C -1.72 -0.07 -1.17
H -2.58 1.67 -2.05
H -1.83 3.19 -0.23
H -0.54 2.29 1.67
H 0.52 0.38 2.82
H 1.07 -2.02 2.89
H 0.32 -3.53 1.07
H -0.97 -2.64 -0.82
H -2.04 -0.73 -1.97